## Isomers, calculated (gas phase, 298.15 K, ±0.01 eV)

### C7H12N2O2

isomer	enthalpy above the lowest of these (eV)
C=C[C@H](N)N/C=C\OC(C)=O	0.000
C=C[C@H](N)N/C=C/OC(C)=O	0.101

### C8H12N2O3S

isomer	enthalpy above the lowest of these (eV)
C[S@](=O)[C@@H](N)C(=O)NCc1ccco1	0.000
C[S@](=O)[C@H](N)C(=O)NCc1ccco1	0.121

### C8H14O

isomer	enthalpy above the lowest of these (eV)
CCO/C=C/C1CCC1	0.000
CCO/C=C\C1CCC1	0.066

### C11H18N4O

isomer	enthalpy above the lowest of these (eV)
C1CC[C@H]2CC[C@H](Cc3nnon3)[C@H]2NC1	0.000
C1CC[C@H]2CC[C@@H](Cc3nnon3)[C@@H]2NC1	0.072
C1CC[C@H]2CC[C@@H](Cc3nnon3)[C@H]2NC1	0.105
C1CC[C@H]2CC[C@H](Cc3nnon3)[C@@H]2NC1	0.138

### C7H11ClO

isomer	enthalpy above the lowest of these (eV)
OCC/C=C/C=C/CCl	0.000
OCC/C=C\C=C\CCl	0.041
OCC/C=C/C=C\CCl	0.064
OCC/C=C\C=C/CCl	0.114

### C10H15N2P

isomer	enthalpy above the lowest of these (eV)
C#C[C@H]1C[C@H](C#N)CCN1P(C)C	0.000
C#C[C@H]1C[C@@H](C#N)CCN1P(C)C	0.092

### C10H11F3N4O3S

isomer	enthalpy above the lowest of these (eV)
OC[C@H](OC(F)(F)F)[C@@H](Oc1c[nH]cn1)c1cn[nH]c1S	0.000
OC[C@H](OC(F)(F)F)[C@H](Oc1c[nH]cn1)c1cn[nH]c1S	0.121

### C7H10O4S

isomer	enthalpy above the lowest of these (eV)
CC(=O)/C=C/C(=O)OC[S@](C)=O	0.000
CC(=O)/C=C\C(=O)OC[S@](C)=O	0.141